Calculated bonds broken and formed (isolated molecules, 298.15 K, bond dissociation enthalpies in kcal/mol, ±0.5 kcal/mol)

C#CCNCOC(C)=O + C (methane) -> C#CCNC + COC(C)=O (methyl acetate): ΔH 10.9 kcal/mol
  broken: N-C in C#CCNCOC(C)=O 88.6, C-H in C (methane) 104.7
  formed: N-C in C#CCNC 83.0, C-H in COC(C)=O (methyl acetate) 99.4